# Conformers, computed (gas phase, atoms numbered as in the SMILES, hydrogens last, ±0.1 kcal/mol)

## N#C[C@@]1(OC(F)(F)F)CCCCC[C@H]1CNc1ccsc1

conformer  shape                                                                                                  relative energy (kcal/mol)
1          C2-C3-O4-C5 71°; C3-O4-C5-F6 -161°; C13-C14-C15-N16 -70°; C14-C15-N16-C17 -84°; C15-N16-C17-C18 -173°  0.00
2          C2-C3-O4-C5 74°; C3-O4-C5-F6 -161°; C13-C14-C15-N16 -147°; C14-C15-N16-C17 63°; C15-N16-C17-C18 -163°  0.79
3          C2-C3-O4-C5 25°; C3-O4-C5-F6 48°; C13-C14-C15-N16 -69°; C14-C15-N16-C17 173°; C15-N16-C17-C18 170°     1.42
4          C2-C3-O4-C5 158°; C3-O4-C5-F6 162°; C13-C14-C15-N16 -60°; C14-C15-N16-C17 -86°; C15-N16-C17-C18 -171°  1.50

## N#C[C@@]1(OC(F)(F)F)c2nonc2[C@@H](F)[C@@H]1C=O

conformer  shape                                                     relative energy (kcal/mol)
1          C2-C3-O4-C5 79°; C3-O4-C5-F6 -39°; C14-C16-C17-O18 4°     0.00
2          C2-C3-O4-C5 155°; C3-O4-C5-F6 47°; C14-C16-C17-O18 2°     1.62
3          C2-C3-O4-C5 79°; C3-O4-C5-F6 -157°; C14-C16-C17-O18 -10°  1.97
4          C2-C3-O4-C5 -42°; C3-O4-C5-F6 -41°; C14-C16-C17-O18 -8°   2.03
5          C2-C3-O4-C5 79°; C3-O4-C5-F6 -39°; C14-C16-C17-O18 143°   2.55

## N#C[C@@]1(OC(F)(F)F)c2nonc2[C@H](F)[C@H]1C=O

conformer  shape                                                     relative energy (kcal/mol)
1          C2-C3-O4-C5 77°; C3-O4-C5-F6 84°; C14-C16-C17-O18 -8°     0.00
2          C2-C3-O4-C5 -67°; C3-O4-C5-F6 -69°; C14-C16-C17-O18 -7°   0.76
3          C2-C3-O4-C5 151°; C3-O4-C5-F6 -77°; C14-C16-C17-O18 -7°   1.24
4          C2-C3-O4-C5 -178°; C3-O4-C5-F6 -47°; C14-C16-C17-O18 -2°  2.01
5          C2-C3-O4-C5 -65°; C3-O4-C5-F6 56°; C14-C16-C17-O18 136°   2.16

## N#C[C@@]1(OC[N+](=O)[O-])N[C@@H](N)CCN1CN

conformer  shape                                                                                                                                                                              relative energy (kcal/mol)
1          C2-C3-O4-C5 61°; C3-O4-C5-N6 92°; O4-C5-N6-O7 -158°; N9-C10-N11-H21 -57°; C13-N14-C15-N16 -56°; C2 on C3 equatorial; O4 on C3 axial; N11 on C10 equatorial; C15 on N14 equatorial  0.00
2          C2-C3-O4-C5 49°; C3-O4-C5-N6 -99°; O4-C5-N6-O7 -177°; N9-C10-N11-H21 -52°; C13-N14-C15-N16 70°; C2 on C3 equatorial; O4 on C3 axial; N11 on C10 equatorial; C15 on N14 equatorial  1.05
3          C2-C3-O4-C5 176°; C3-O4-C5-N6 -98°; O4-C5-N6-O7 -179°; N9-C10-N11-H21 -168°; C13-N14-C15-N16 -136°; C2 on C3 axial; O4 on C3 equatorial; N11 on C10 axial; C15 on N14 equatorial   2.18
4          C2-C3-O4-C5 67°; C3-O4-C5-N6 88°; O4-C5-N6-O7 18°; N9-C10-N11-H21 169°; C13-N14-C15-N16 47°                                                                                        3.16
5          C2-C3-O4-C5 69°; C3-O4-C5-N6 86°; O4-C5-N6-O7 20°; N9-C10-N11-H21 -60°; C13-N14-C15-N16 -134°                                                                                      3.26

## N#C[C@@]1(OC[N+](=O)[O-])N[C@H](N)CCN1CN

conformer  shape                                                                                                                                                                                                                relative energy (kcal/mol)
1          C2-C3-O4-C5 173°; C3-O4-C5-N6 -96°; O4-C5-N6-O7 179°; N9-C10-N11-H21 68°; C13-N14-C15-N16 -71°; C2 on C3 axial; O4 on C3 equatorial; N11 on C10 equatorial; C15 on N14 equatorial                                    0.00
2          C2-C3-O4-C5 172°; C3-O4-C5-N6 -96°; O4-C5-N6-O7 178°; N9-C10-N11-H21 -69°; C13-N14-C15-N16 53°; C2 on C3 axial; O4 on C3 equatorial; N11 on C10 equatorial; C15 on N14 equatorial                                    0.80
3          C2-C3-O4-C5 177°; C3-O4-C5-N6 94°; O4-C5-N6-O7 -153°; N9-C10-N11-H21 -72°; C13-N14-C15-N16 45°; C2 on C3 axial; O4 on C3 equatorial; N11 on C10 equatorial; C15 on N14 equatorial                                    2.86
4          C2-C3-O4-C5 172°; C3-O4-C5-N6 154°; O4-C5-N6-O7 167°; N9-C10-N11-H21 70°; C13-N14-C15-N16 -151°; C2 on C3 axial; O4 on C3 equatorial; N11 on C10 equatorial; C15 on N14 equatorial; hydrogen bond N16-H···O8 2.19 Å  4.46
5          C2-C3-O4-C5 178°; C3-O4-C5-N6 154°; O4-C5-N6-O7 0°; N9-C10-N11-H21 -72°; C13-N14-C15-N16 -156°; C2 on C3 axial; O4 on C3 equatorial; N11 on C10 equatorial; C15 on N14 equatorial                                    4.74

## N#C[C@@]1(S(=O)(=O)NC(F)F)CCCN1

conformer  shape                                                  relative energy (kcal/mol)
1          C2-C3-S4-O5 -172°; C3-S4-N7-C8 -77°; S4-N7-C8-F9 111°  0.00
2          C2-C3-S4-O5 -68°; C3-S4-N7-C8 90°; S4-N7-C8-F9 -129°   0.53
3          C2-C3-S4-O5 -70°; C3-S4-N7-C8 84°; S4-N7-C8-F9 153°    0.97
4          C2-C3-S4-O5 70°; C3-S4-N7-C8 84°; S4-N7-C8-F9 -122°    1.25